Electron affinities of radicals (computed, isolated molecules, 298.15 K, from a machine-learned potential, ±0.5 kcal/mol)

radical: anion, electron affinity (kcal/mol)
COc1cc(N(C)C)nc(C[NH])n1: COc1cc(N(C)C)nc(C[NH-])n1, 20.7
C#CCOC(=O)NCNC([CH2])=O: C#CCOC(=O)NCNC([CH2-])=O, 45.6
CS(=O)(=O)[CH]OC(=O)NCCl: CS(=O)(=O)[CH-]OC(=O)NCCl, 53.2
N#C[CH]NS(=O)(=O)CBr: N#C[CH-]NS(=O)(=O)CBr, 53.2
O=C(O)[CH]COc1ccncn1: O=C(O)[CH-]COc1ccncn1, 55.4
COCC#C[CH]S(C)(=O)=O: COCC#C[CH-]S(C)(=O)=O, 57.1
[O]Cc1ccc(P(=O)(O)O)cc1: O=P(O)(O)c1ccc(C[O-])cc1, 57.4
[CH2]C(=O)NC1(N)SSCC1Oc1nc(C(=O)OC)nn1C#N: [CH2-]C(=O)NC1(N)SSCC1Oc1nc(C(=O)OC)nn1C#N, 57.5
[CH2]S(=O)(=O)CC#CCOC: [CH2-]S(=O)(=O)CC#CCOC, 57.7
[CH2]S(=O)(=O)COC(=O)NCCl: [CH2-]S(=O)(=O)COC(=O)NCCl, 59.4
N#CCNS(=O)(=O)[CH]Br: N#CCNS(=O)(=O)[CH-]Br, 66.2
[O]c1cc(Br)no1: [O-]c1cc(Br)no1, 72.1
C#CCOC(=O)NC[N]C(C)=O: C#CCOC(=O)NC[N-]C(C)=O, 74.6
C#CCOC(=O)[N]CNC(C)=O: C#CCOC(=O)[N-]CNC(C)=O, 75.9
[O]C(=O)CCOc1ccncn1: O=C([O-])CCOc1ccncn1, 85.1
[C]#CCOC(=O)NCNC(C)=O: [C-]#CCOC(=O)NCNC(C)=O, 89.7
N#CC[N]S(=O)(=O)CBr: N#CC[N-]S(=O)(=O)CBr, 92.0
CS(=O)(=O)COC(=O)[N]CCl: CS(=O)(=O)COC(=O)[N-]CCl, 92.2
[O]P(=O)(O)c1ccc(CO)cc1: O=P([O-])(O)c1ccc(CO)cc1, 102.7